Enthalpies of isomers of C11H15F3N2O4S3 (calculated, isolated molecules, 298.15 K, machine-learned potential, ±1.4 kJ/mol):

isomer: relative enthalpy (kJ/mol)
- O=S(=O)(N[C@@H]1CSC[C@@H](CCO)C1)c1cc(OC(F)(F)F)sn1: 0.0
- O=S(=O)(N[C@@H]1CSC[C@H](CCO)C1)c1cc(OC(F)(F)F)sn1: 5.8